# Computed reaction energies (isolated molecules, 298.15 K, from a machine-learned potential, ±3 kJ/mol)

reaction	type	reaction enthalpy (kJ/mol)	ΔG (kJ/mol)
N=C(Cc1cccs1)OCC=O + O → N=C(Cc1cccs1)OCC(O)O	hydration of the carbonyl group	-41.9	7.6